Bond dissociation enthalpy by substituent (calculated, isolated molecules, 298.15 K, from a machine-learned potential, ±0.5 kcal/mol):

substituent	molecule	product	bond dissociation enthalpy (kcal/mol)
H	NCCC=S	NC[CH]C=S + [H]	79.4
nitro	NCCC(=S)[N+](=O)[O-]	NC[CH]C(=S)[N+](=O)[O-] + [H]	80.9
ethynyl	C#CC(=S)CCN	C#CC(=S)[CH]CN + [H]	81.3
chloromethyl	NCCC(=S)CCl	NC[CH]C(=S)CCl + [H]	82.2
tert-butyl	CC(C)(C)C(=S)CCN	CC(C)(C)C(=S)[CH]CN + [H]	82.8
phenoxy	NCCC(=S)Oc1ccccc1	NC[CH]C(=S)Oc1ccccc1 + [H]	87.8
methoxy	COC(=S)CCN	COC(=S)[CH]CN + [H]	88.7
dimethylamino	CN(C)C(=S)CCN	CN(C)C(=S)[CH]CN + [H]	90.8

substituent	molecule	product	bond dissociation enthalpy (kcal/mol)
mercapto	CC(=O)c1cccc(S(=O)(=O)NCS)c1	CC(=O)c1cccc([S](=O)=O)c1 + [NH]CS	73.5
methylsulfonyl	CC(=O)c1cccc(S(=O)(=O)NCS(C)(=O)=O)c1	CC(=O)c1cccc([S](=O)=O)c1 + CS(=O)(=O)C[NH]	74.1
chloro	CC(=O)c1cccc(S(=O)(=O)NCCl)c1	CC(=O)c1cccc([S](=O)=O)c1 + [NH]CCl	74.5
vinyl	C=CCNS(=O)(=O)c1cccc(C(C)=O)c1	C=CC[NH] + CC(=O)c1cccc([S](=O)=O)c1	75.1
methoxycarbonyl	COC(=O)CNS(=O)(=O)c1cccc(C(C)=O)c1	COC(=O)C[NH] + CC(=O)c1cccc([S](=O)=O)c1	75.5
acetyl	CC(=O)CNS(=O)(=O)c1cccc(C(C)=O)c1	CC(=O)C[NH] + CC(=O)c1cccc([S](=O)=O)c1	76.1
acetamido	CC(=O)NCNS(=O)(=O)c1cccc(C(C)=O)c1	CC(=O)NC[NH] + CC(=O)c1cccc([S](=O)=O)c1	76.9
acetoxy	CC(=O)OCNS(=O)(=O)c1cccc(C(C)=O)c1	CC(=O)OC[NH] + CC(=O)c1cccc([S](=O)=O)c1	78.8